**Vibrations (computed, gas phase, harmonic)**

**COc1cnc(SC)c(O[C@H](CN)n2nnc([C@@H](O)[N+](=O)[O-])n2)n1, C10H14N8O5S**

Vibrational wavenumbers, cm⁻¹: 13, 14, 16, 44, 57, 59, 72, 76, 90, 98, 118, 125, 152, 160, 178, 179, 207, 226, 241, 249, 272, 289, 293, 327, 349, 357, 383, 412, 422, 438, 462, 491, 524, 533, 592, 619, 667, 678, 711, 721, 731, 740, 764, 779, 781, 828, 864, 870, 895, 896, 925, 983, 992, 1015, 1048, 1072, 1078, 1095, 1096, 1136, 1159, 1171, 1177, 1192, 1214, 1215, 1235, 1251, 1261, 1296, 1315, 1327, 1356, 1361, 1362, 1381, 1390, 1397, 1423, 1434, 1446, 1453, 1459, 1465, 1482, 1499, 1501, 1508, 1515, 1558, 1574, 1631, 1634, 1662, 3012, 3052, 3062, 3100, 3120, 3133, 3160, 3165, 3167, 3176, 3211, 3519, 3609, 3768
Zero-point energy: 736 kJ/mol
Entropy at 298.15 K (vibrations below 60 cm^-1 counted as 60): 687.5 J/(mol K)
Rotational constants (GHz): 0.296, 0.166, 0.140

**COc1cnc([Si](C)(C)C)c2ncncc12, C11H15N3OSi**

Vibrational wavenumbers, cm⁻¹: 36, 56, 91, 101, 133, 142, 152, 159, 166, 170, 179, 197, 212, 220, 232, 261, 337, 372, 378, 409, 474, 481, 533, 610, 628, 632, 666, 683, 689, 707, 708, 725, 771, 773, 835, 839, 869, 869, 870, 891, 950, 1001, 1012, 1028, 1087, 1171, 1179, 1184, 1210, 1251, 1281, 1284, 1286, 1293, 1332, 1362, 1393, 1408, 1454, 1458, 1461, 1466, 1469, 1471, 1476, 1480, 1507, 1514, 1519, 1580, 1621, 1640, 3028, 3029, 3032, 3032, 3104, 3107, 3107, 3115, 3124, 3127, 3128, 3167, 3189, 3192, 3206
Zero-point energy: 645 kJ/mol
Entropy at 298.15 K (vibrations below 60 cm^-1 counted as 60): 547.0 J/(mol K)
Rotational constants (GHz): 0.730, 0.362, 0.263

**COc1cnc2c(N)c(S(C)(=O)=O)ccc2c1, C11H12N2O3S**

Vibrational wavenumbers, cm⁻¹: 46, 58, 91, 136, 147, 157, 199, 219, 238, 259, 267, 299, 311, 319, 366, 386, 446, 461, 479, 499, 514, 539, 554, 586, 594, 614, 622, 637, 687, 721, 776, 791, 805, 817, 886, 891, 939, 977, 981, 982, 990, 1070, 1105, 1147, 1168, 1182, 1183, 1202, 1227, 1236, 1287, 1292, 1351, 1358, 1399, 1410, 1422, 1455, 1460, 1466, 1483, 1501, 1507, 1516, 1534, 1606, 1640, 1646, 1660, 3026, 3054, 3096, 3160, 3168, 3172, 3176, 3190, 3208, 3212, 3539, 3661
Zero-point energy: 589 kJ/mol
Entropy at 298.15 K (vibrations below 60 cm^-1 counted as 60): 508.4 J/(mol K)
Rotational constants (GHz): 1.279, 0.217, 0.194

**COc1cnc2c(n1)CCCC[C@H]2O, C10H14N2O2**

Vibrational wavenumbers, cm⁻¹: 60, 79, 129, 154, 178, 196, 227, 262, 294, 323, 338, 364, 428, 445, 474, 492, 521, 536, 567, 662, 677, 723, 757, 803, 838, 849, 900, 913, 960, 976, 1006, 1050, 1079, 1103, 1107, 1125, 1145, 1170, 1185, 1195, 1220, 1244, 1268, 1276, 1290, 1317, 1345, 1352, 1370, 1382, 1387, 1399, 1432, 1450, 1472, 1486, 1488, 1493, 1496, 1500, 1509, 1516, 1595, 1631, 2975, 3016, 3023, 3031, 3035, 3056, 3073, 3079, 3093, 3109, 3134, 3172, 3201, 3688
Zero-point energy: 621 kJ/mol
Entropy at 298.15 K (vibrations below 60 cm^-1 counted as 60): 454.0 J/(mol K)
Rotational constants (GHz): 1.250, 0.492, 0.372

**COc1cnc2ccc3c(c2c1)SC[C@]3(O)O[C@@H]1CCNC1, C16H18N2O3S**

Vibrational wavenumbers, cm⁻¹: 24, 29, 45, 64, 77, 99, 108, 137, 152, 166, 204, 217, 254, 263, 272, 315, 330, 336, 355, 365, 399, 408, 425, 466, 504, 513, 544, 546, 582, 607, 618, 631, 667, 682, 694, 715, 763, 792, 804, 841, 844, 850, 864, 873, 877, 887, 933, 947, 950, 964, 978, 1010, 1019, 1032, 1050, 1052, 1065, 1074, 1105, 1129, 1144, 1146, 1183, 1195, 1212, 1219, 1222, 1226, 1244, 1251, 1267, 1286, 1304, 1310, 1322, 1342, 1349, 1362, 1385, 1396, 1409, 1415, 1447, 1466, 1467, 1474, 1486, 1492, 1492, 1506, 1511, 1516, 1539, 1612, 1643, 1661, 3024, 3047, 3050, 3053, 3070, 3081, 3094, 3118, 3126, 3130, 3153, 3166, 3168, 3192, 3205, 3212, 3509, 3807
Zero-point energy: 851 kJ/mol
Entropy at 298.15 K (vibrations below 60 cm^-1 counted as 60): 595.1 J/(mol K)
Rotational constants (GHz): 0.727, 0.122, 0.110